# Enthalpies of isomers of C18H26N2, calculated (gas phase, 298.15 K, ±1.3 kJ/mol)

isomer: relative enthalpy (kJ/mol)
C#C[C@]12CCCC[C@@H]1C[C@H](C=C)N(/C=N/C1CC1)CC2: 0.0
C#C[C@]12CCCC[C@H]1C[C@H](C=C)N(/C=N/C1CC1)CC2: 5.8
C#C[C@]12CCCC[C@H]1C[C@H](C=C)N(/C=N\C1CC1)CC2: 41.8
C#C[C@]12CCCC[C@H]1C[C@@H](C=C)N(/C=N\C1CC1)CC2: 57.2